## Computed conformers (isolated molecules, atoms numbered as in the SMILES, hydrogens last, ±0.004 eV)

### FC(F)(F)CO[SiH2][SiH3]

conformer,shape,ΔE (eV)
1,F1-C2-C5-O6 58°; C2-C5-O6-Si7 88°; C5-O6-Si7-Si8 155°,0.000
2,F1-C2-C5-O6 -180°; C2-C5-O6-Si7 180°; C5-O6-Si7-Si8 -180°,0.003
3,F1-C2-C5-O6 -60°; C2-C5-O6-Si7 -104°; C5-O6-Si7-Si8 -176°,0.005

### CC(=O)OC[C@@H](O)c1ccc([N+](=O)[O-])cc1

conformer,shape,ΔE (eV)
1,C1-C2-O4-C5 179°; C2-O4-C5-C6 70°; O4-C5-C6-O7 -93°; C5-C6-O7-H23 40°; C5-C6-C8-C9 -112°; hydrogen bond O7-H···O3 1.87 Å,0.000
2,C1-C2-O4-C5 179°; C2-O4-C5-C6 86°; O4-C5-C6-O7 60°; C5-C6-O7-H23 -49°; C5-C6-C8-C9 -100°,0.013

### C[C@@H](CC#N)c1nc(S(=O)(=O)c2cnnc(CO)c2)nc2c1CC2

conformer,shape,ΔE (eV)
1,C1-C2-C3-C4 59°; C1-C2-C6-N7 -40°; N7-C8-S9-O10 115°; C8-S9-C12-C13 88°; N15-C16-C17-O18 -166°; hydrogen bond O18-H···N5 2.05 Å,0.000
2,C1-C2-C3-C4 63°; C1-C2-C6-N7 161°; N7-C8-S9-O10 147°; C8-S9-C12-C13 -83°; N15-C16-C17-O18 7°; hydrogen bond O18-H···N15 2.00 Å,0.085
3,C1-C2-C3-C4 63°; C1-C2-C6-N7 158°; N7-C8-S9-O10 131°; C8-S9-C12-C13 76°; N15-C16-C17-O18 -4°; hydrogen bond O18-H···N15 2.00 Å,0.089
4,C1-C2-C3-C4 62°; C1-C2-C6-N7 153°; N7-C8-S9-O10 98°; C8-S9-C12-C13 83°; N15-C16-C17-O18 -2°; hydrogen bond O18-H···N15 2.00 Å,0.091
5,C1-C2-C3-C4 61°; C1-C2-C6-N7 152°; N7-C8-S9-O10 -149°; C8-S9-C12-C13 83°; N15-C16-C17-O18 -7°; hydrogen bond O18-H···N15 2.00 Å,0.097

### C[Si](C)(C)C[Si](C)(C)n1cnnn1

conformer,shape,ΔE (eV)
1,C1-Si2-C5-Si6 50°; Si2-C5-Si6-C7 -75°; C5-Si6-N9-C10 89°,0.000
2,C1-Si2-C5-Si6 165°; Si2-C5-Si6-C7 178°; C5-Si6-N9-C10 130°,0.002
3,C1-Si2-C5-Si6 -76°; Si2-C5-Si6-C7 52°; C5-Si6-N9-C10 5°,0.032
4,C1-Si2-C5-Si6 163°; Si2-C5-Si6-C7 50°; C5-Si6-N9-C10 122°,0.033
5,C1-Si2-C5-Si6 -45°; Si2-C5-Si6-C7 78°; C5-Si6-N9-C10 178°,0.080

### CCCC(=O)O

conformer,shape,ΔE (eV)
1,C1-C2-C3-C4 -70°; C2-C3-C4-O5 -13°; C3-C4-O6-H14 178°,0.000
2,C1-C2-C3-C4 180°; C2-C3-C4-O5 0°; C3-C4-O6-H14 180°,0.004
3,C1-C2-C3-C4 -59°; C2-C3-C4-O5 118°; C3-C4-O6-H14 179°,0.028
4,C1-C2-C3-C4 -179°; C2-C3-C4-O5 98°; C3-C4-O6-H14 177°,0.034
5,C1-C2-C3-C4 71°; C2-C3-C4-O5 11°; C3-C4-O6-H14 1°,0.208

### C=CO[C@@H](/C=C/[C@H]1CO1)NC(C)=O

conformer,shape,ΔE (eV)
1,C1-C2-O3-C4 -1°; C2-O3-C4-C5 163°; O3-C4-C5-C6 -127°; C5-C6-C7-C8 -69°; O3-C4-N10-C11 126°,0.000
2,C1-C2-O3-C4 165°; C2-O3-C4-C5 168°; O3-C4-C5-C6 -3°; C5-C6-C7-C8 -72°; O3-C4-N10-C11 97°,0.002
3,C1-C2-O3-C4 169°; C2-O3-C4-C5 169°; O3-C4-C5-C6 -3°; C5-C6-C7-C8 -73°; O3-C4-N10-C11 99°,0.005
4,C1-C2-O3-C4 162°; C2-O3-C4-C5 168°; O3-C4-C5-C6 143°; C5-C6-C7-C8 -69°; O3-C4-N10-C11 99°,0.030
5,C1-C2-O3-C4 -1°; C2-O3-C4-C5 162°; O3-C4-C5-C6 140°; C5-C6-C7-C8 40°; O3-C4-N10-C11 121°,0.057